Calculated reaction enthalpies from bond strengths (isolated molecules, 298.15 K, bond dissociation enthalpies in kJ/mol, ±3 kJ/mol)

C=Cc1cccc(NC(=O)CCN)c1 + OO → C=C(O)c1cccc(NC(=O)CCN)c1 + O: ΔH -278 kJ/mol
  broken: C-H in C=Cc1cccc(NC(=O)CCN)c1 435, O-O in OO 210
  formed: C-O in C=C(O)c1cccc(NC(=O)CCN)c1 427, H-O in O 496

C=Cc1cccc(NC(=O)COC)c1 + [H][H] → C + C=Cc1cccc(NC(=O)CO)c1: ΔH -92 kJ/mol
  broken: C-O in C=Cc1cccc(NC(=O)COC)c1 350, H-H in [H][H] 435
  formed: C-H in C 438, O-H in C=Cc1cccc(NC(=O)CO)c1 439